**Computed tautomeric equilibria (isolated molecules, 298.15 K, ±0.8 kcal/mol)**

tautomer A: tautomer B, ΔH (A to B) (kcal/mol), ΔG (A to B) (kcal/mol)
COC(O)=NC(=O)C1C(N)CCCC1SC: COC(=O)NC(=O)C1C(N)CCCC1SC, -10.6, -11.1
COC(=O)NC(O)=C1C(N)CCCC1SC: COC(=O)NC(=O)C1C(N)CCCC1SC, -13.9, -14.3
COC(O)=NC(O)=C1C(N)CCCC1SC: COC(=O)NC(=O)C1C(N)CCCC1SC, -29.9, -30.7
COC(=O)N=C(O)C1C(N)CCCC1SC: COC(=O)NC(=O)C1C(N)CCCC1SC, -6.4, -7.4
COC(O)=NC(O)=C1CCCCC1OC(F)(F)F: COC(=O)NC(=O)C1CCCCC1OC(F)(F)F, -32.6, -33.1
COC(=O)NC(O)=C1CCCCC1OC(F)(F)F: COC(=O)NC(=O)C1CCCCC1OC(F)(F)F, -16.5, -16.5
COC(O)=NC(=O)C1CCCCC1OC(F)(F)F: COC(=O)NC(=O)C1CCCCC1OC(F)(F)F, -12.4, -13.1
COC(=O)N=C(O)C1CCCCC1OC(F)(F)F: COC(=O)NC(=O)C1CCCCC1OC(F)(F)F, -8.3, -8.9
COC(=O)NC(=O)c1[nH]nnc1N(C)C1CCCCCCC1: COC(=O)NC(=O)c1n[nH]nc1N(C)C1CCCCCCC1, -1.2, -0.9
COC(O)=NC(=O)C1N=NN=C1N(C)C1CCCCCCC1: COC(=O)NC(=O)c1n[nH]nc1N(C)C1CCCCCCC1, -25.6, -26.3
COC(=O)N=C(O)c1n[nH]nc1N(C)C1CCCCCCC1: COC(=O)NC(=O)c1n[nH]nc1N(C)C1CCCCCCC1, -8.3, -9.1
COC(=O)NC(=O)C1N=NN=C1N(C)C1CCCCCCC1: COC(=O)NC(=O)c1n[nH]nc1N(C)C1CCCCCCC1, -15.5, -15.2